Electron affinities of radicals (calculated, gas phase, 298.15 K, machine-learned potential, ±1.9 kJ/mol):

radical	anion	electron affinity (kJ/mol)
[O]B(O)c1cnno1	[O-]B(O)c1cnno1	387